## Computed isomers of C16H24N4O2S2 (isolated molecules, 298.15 K, machine-learned potential, ±0.015 eV)

isomer                                                          relative enthalpy (eV)
O=C(N[C@@]1([C@@H](O)c2cscn2)CCC[C@H]2NCN[C@@H]21)[C@@H]1CCSC1  0.000
O=C(N[C@@]1([C@H](O)c2cscn2)CCC[C@@H]2NCN[C@@H]21)[C@@H]1CCSC1  0.112
O=C(N[C@@]1([C@@H](O)c2cscn2)CCC[C@@H]2NCN[C@@H]21)[C@H]1CCSC1  0.140
O=C(N[C@@]1([C@@H](O)c2cscn2)CCC[C@H]2NCN[C@H]21)[C@H]1CCSC1    0.045